Calculated positions (Å) and forces (eV/Å, ±0.009), distorted molecules. Atoms in the order of the SMILES, hydrogens last

N#C[C@](O)(CCN)c1ccc(Cl)cc1

Energy above the relaxed shape: 2.930 eV

atom x y z Fx Fy Fz
N1 1.989 1.561 1.923 -0.021 -0.021 -0.024
C2 1.275 1.182 1.095 0.020 -0.001 0.021
C3 0.295 0.715 0.075 -0.013 0.060 -0.177
O4 0.357 1.545 -1.055 -0.023 0.096 -0.004
C5 -1.107 0.747 0.714 -0.009 -0.046 0.006
C6 -1.517 2.117 1.235 -0.012 -0.003 -0.029
N7 -1.574 3.094 0.136 -0.009 -0.034 -0.014
C8 0.644 -0.708 -0.333 -0.365 1.627 0.079
C9 0.610 -1.074 -1.673 -0.046 0.103 -0.118
C10 0.873 -2.387 -2.048 -0.109 -0.095 -1.533
C11 1.167 -3.328 -1.073 -0.512 -0.765 -7.348
Cl12 1.491 -4.964 -1.535 -0.032 0.368 0.575
C13 1.139 -2.755 0.047 3.453 -11.057 10.336
C14 0.952 -1.663 0.633 -1.626 7.676 0.971
H15 -0.181 2.333 -0.842 0.014 -0.003 -0.011
H16 -1.804 0.399 -0.052 0.006 0.008 0.007
H17 -1.136 0.028 1.535 -0.009 0.006 -0.003
H18 -2.466 2.026 1.768 -0.009 0.001 0.008
H19 -0.774 2.468 1.950 0.015 0.006 0.023
H20 -2.419 2.966 -0.407 0.017 0.007 0.008
H21 -1.595 4.036 0.497 -0.003 0.024 0.007
H22 0.388 -0.327 -2.418 0.006 -0.017 0.015
H23 0.854 -2.679 -3.088 -0.043 0.148 -0.156
H24 1.453 -3.721 1.015 -0.809 2.443 -2.543
H25 1.009 -1.383 1.678 0.117 -0.530 -0.094

O=C(/C=C/Cl)OCO

Energy above the relaxed shape: 2.186 eV

atom x y z Fx Fy Fz
O1 0.820 -0.565 -0.741 4.291 -1.728 -2.184
C2 -0.116 -0.154 -0.236 -3.468 5.155 4.218
C3 -1.483 -0.570 -0.298 1.977 -2.996 -1.593
C4 -1.605 -1.716 -0.967 0.337 -0.214 -2.345
Cl5 -3.089 -2.445 -1.430 0.079 -0.015 0.448
O6 -0.064 1.102 0.661 0.069 -3.800 -3.008
C7 1.240 1.594 0.595 -1.196 1.463 8.329
O8 2.201 0.758 1.422 -2.980 5.561 1.266
H9 -2.213 -0.117 0.203 -2.677 1.871 1.856
H10 -0.740 -2.074 -1.601 -1.032 0.126 1.243
H11 0.934 2.506 1.390 2.110 -1.566 -2.630
H12 1.584 1.802 -0.344 0.978 0.496 -2.271
H13 2.394 0.104 0.866 1.511 -4.354 -3.328

FCCSCC1CC1

Energy above the relaxed shape: 0.351 eV

atom x y z Fx Fy Fz
F1 -0.454 0.622 -2.147 1.095 -1.000 -0.900
C2 -1.378 1.455 -1.650 -1.372 0.538 1.755
C3 -1.361 1.394 -0.109 -2.352 1.052 -1.213
S4 -2.012 -0.097 0.611 0.578 -0.362 0.129
C5 -0.583 -1.210 0.397 -0.676 -1.196 -0.167
C6 0.658 -0.850 1.166 0.026 -0.523 -4.003
C7 1.937 -1.498 0.705 0.368 0.899 1.642
C8 1.717 -0.026 0.462 -0.010 -0.280 0.630
H9 -1.151 2.469 -1.932 0.231 0.432 -0.342
H10 -2.373 1.194 -2.031 0.271 -0.092 0.040
H11 -0.424 1.704 0.245 1.418 0.041 0.668
H12 -2.080 2.184 0.220 0.435 -0.468 -0.181
H13 -0.372 -1.318 -0.677 -0.005 0.131 0.357
H14 -0.994 -2.206 0.723 0.423 0.852 -0.152
H15 0.490 -0.686 2.146 -0.176 0.480 3.075
H16 2.636 -1.742 1.497 -0.021 -0.151 -0.231
H17 1.930 -2.148 -0.125 -0.146 -0.559 -0.696
H18 1.577 0.243 -0.570 -0.217 0.289 -0.015
H19 2.232 0.673 1.113 0.130 -0.081 -0.394

COC(S)(C[Si](C)(C)C)OC

Energy above the relaxed shape: 8.141 eV

atom x y z Fx Fy Fz
C1 1.359 -1.570 -2.325 5.859 4.513 -0.138
O2 0.717 -1.531 -1.160 -1.647 3.310 1.002
C3 -0.216 -0.544 -1.212 -6.492 -0.263 -0.098
S4 -1.753 -1.244 -2.545 0.510 -1.123 1.085
C5 -0.967 -0.660 0.148 -1.813 5.258 -2.094
Si6 0.062 0.316 1.348 -0.549 -3.687 4.808
C7 0.620 1.996 1.214 2.360 -0.231 -4.366
C8 1.456 -0.876 1.787 0.982 -0.450 -1.307
C9 -0.970 0.279 3.027 -6.702 -3.555 -4.394
O10 -0.088 0.778 -1.842 9.085 -8.485 2.739
C11 -0.945 1.726 -1.868 -0.469 -0.999 -13.471
H12 2.201 -2.061 -2.087 2.497 -3.521 -0.250
H13 2.171 -0.562 -2.519 -2.998 -1.585 0.262
H14 0.808 -1.738 -3.144 -1.852 -0.927 -2.910
H15 -2.051 -2.370 -1.762 0.371 1.180 -0.786
H16 -2.005 0.041 0.061 2.518 -2.007 0.033
H17 -1.283 -1.660 0.344 0.235 -0.507 0.376
H18 1.212 2.380 2.052 -0.374 -0.058 -0.461
H19 -0.337 2.431 1.009 -0.142 1.465 -0.056
H20 1.293 1.908 0.086 -1.777 0.948 3.316
H21 2.268 -0.765 0.974 -1.278 -0.949 0.790
H22 2.030 -0.563 2.625 0.189 0.549 1.136
H23 1.135 -1.942 2.042 0.465 1.370 -0.945
H24 -0.483 0.606 3.822 2.184 1.078 3.725
H25 -2.102 0.780 3.056 2.966 -0.594 -0.390
H26 -1.476 -0.916 3.171 2.087 3.114 -0.121
H27 -0.384 2.472 -2.481 -0.904 0.375 0.961
H28 -1.233 1.976 -1.055 -4.464 3.655 9.710
H29 -1.628 1.223 -2.687 -0.848 2.129 1.845